# Bonds broken and formed, computed (gas phase, 298.15 K, bond dissociation enthalpies in kcal/mol, machine-learned potential, ±0.5 kcal/mol)

C#CN1CC(c2ccccc2)CC1=O + O (water) → C#CO (hydroxyacetylene) + O=C1CC(c2ccccc2)CN1; broken C-N in C#CN1CC(c2ccccc2)CC1=O 123.4, O-H in O (water) 118.6; formed C-O in C#CO (hydroxyacetylene) 122.4, N-H in O=C1CC(c2ccccc2)CN1 107.9; ΔH 242.0 - 230.3 = 11.7 kcal/mol

C#CCSCF + Cl (hydrogen chloride) → FCCl + C#CCS; broken C-S in C#CCSCF 76.9, Cl-H in Cl (hydrogen chloride) 103.0; formed C-Cl in FCCl 84.9, S-H in C#CCS 87.6; ΔH 179.9 - 172.5 = 7.4 kcal/mol